Calculated conformers of C=CN1CC[C@H](Cc2ccccc2)CC1=O (gas phase, atoms numbered as in the SMILES, hydrogens last, from a machine-learned potential, ±0.1 kcal/mol)

| conformer | shape | energy above the lowest (kcal/mol) |
| --- | --- | --- |
| 1 | C1-C2-N3-C4 -1°; C5-C6-C7-C8 65°; C6-C7-C8-C9 74° | 0.00 |
| 2 | C1-C2-N3-C4 -2°; C5-C6-C7-C8 177°; C6-C7-C8-C9 -76° | 0.39 |
| 3 | C1-C2-N3-C4 0°; C5-C6-C7-C8 57°; C6-C7-C8-C9 64° | 0.49 |
| 4 | C1-C2-N3-C4 0°; C5-C6-C7-C8 174°; C6-C7-C8-C9 99° | 0.61 |
| 5 | C1-C2-N3-C4 0°; C5-C6-C7-C8 -59°; C6-C7-C8-C9 89° | 0.69 |